Reaction enthalpies from bond strengths (computed, gas phase, 298.15 K, bond dissociation enthalpies in kcal/mol, ±0.5 kcal/mol)

C=CCCN(C)C=O + hydrogen fluoride (F) -> C=CCCN(C=O)CF + hydrogen ([H][H])
Broken: C-H in C=CCCN(C)C=O 93.3, F-H in hydrogen fluoride (F) 136.3
Formed: C-F in C=CCCN(C=O)CF 109.0, H-H in hydrogen ([H][H]) 104.1
ΔH = 229.6 - 213.1 = 16.5 kcal/mol

C=CCN(C)C=O + hydrogen sulfide (S) -> C=CCN(C=O)CS + hydrogen ([H][H])
Broken: C-H in C=CCN(C)C=O 93.6, S-H in hydrogen sulfide (S) 90.9
Formed: C-S in C=CCN(C=O)CS 69.1, H-H in hydrogen ([H][H]) 104.1
ΔH = 184.5 - 173.2 = 11.3 kcal/mol